## Geometry, computed (gas phase, Å, at the energy minimum)

### COC(=O)[C@@H]1NC[C@H]([C@@H](O)OC(=O)[C@@H]2CCCO2)C[C@@H]1F, C13H20FNO6

41
COC(=O)[C@@H]1NC[C@H]([C@@H](O)OC(=O)[C@@H]2CCCO2)C[C@@H]1F
H 4.1642 -3.4014 -2.7052
H -0.8248 2.5614 -1.4209
H 1.6424 3.0392 -1.5523
H 3.9257 -3.4260 -0.9494
O 2.4113 -2.5125 -2.0329
C 0.4384 -0.6678 -1.4207
O -3.2972 0.9250 2.3953
C -0.0826 1.8126 -1.1372
O 0.0347 1.8460 2.9686
N 2.1654 1.0277 -1.5697
C -0.9121 1.4127 2.3532
C 1.2236 2.0904 -1.8792
O -1.0362 1.4821 1.0252
H -1.0674 -1.0588 2.0770
C -3.7163 -0.2226 1.6643
C -0.6025 0.4289 -1.5325
H -1.4767 0.1545 -0.9452
C 1.7394 -0.2477 -2.0871
C -3.1691 -1.3956 2.4557
C 0.1453 1.9759 0.3527
O 4.0086 -0.9603 -1.7462
F 0.6849 -0.9421 -0.0744
H -2.0911 0.9711 4.0425
H 0.0770 -1.5940 -1.8646
H 3.1119 1.2293 -1.8562
H -1.4196 -1.2952 3.7902
H -3.7923 -1.5735 3.3311
C 2.8555 -1.2571 -1.9149
H -0.9128 0.4684 -2.5799
O 0.3342 3.3241 0.6159
H 2.9150 -4.4634 -1.9949
C -1.7952 -0.8665 2.8656
H 0.9840 1.3788 0.7042
H -3.2959 -0.1992 0.6540
H 1.5228 -0.2223 -3.1726
H 1.0094 2.1611 -2.9570
C -2.0468 0.6525 3.0027
C 3.4301 -3.5139 -1.9119
H -3.1094 -2.3124 1.8732
H 0.6251 3.3804 1.5328
H -4.8009 -0.1899 1.6009

Rotational constants (GHz): 0.493, 0.188, 0.159

### CC(=O)CCOC(=O)CC(C)C, C9H16O3

28
CC(=O)CCOC(=O)CC(C)C
H -0.0063 3.2386 0.2254
H -1.8443 1.4886 0.4873
O -0.0067 -0.3781 -1.3489
H -0.8512 1.8722 -2.3665
H 3.4654 -4.2182 1.9144
H -0.4327 -2.5769 -0.3972
C -0.8352 -0.0839 -0.5239
C -0.4558 -2.1242 0.5903
H 0.9418 2.0305 -0.6561
O -1.1449 -0.8637 0.5269
H 1.5387 -1.3240 0.4634
C -1.6789 1.1627 -0.5410
H -1.7129 4.2071 -2.1636
H 0.6264 3.6057 -1.3787
H -1.0546 -2.7414 1.2514
H -3.0256 3.0373 -2.0161
H 3.1748 -2.6360 2.6825
H 3.6775 -2.7042 1.0024
C 0.1964 2.8173 -0.7617
H 0.9135 -1.4318 2.0982
H -2.3773 3.8239 -0.5767
C -1.0883 2.2850 -1.3842
C 0.9446 -1.9463 1.1342
C 1.6454 -3.2718 1.3243
H -2.6565 0.8664 -0.9312
O 1.0733 -4.3227 1.1304
C -2.1112 3.4016 -1.5477
C 3.0845 -3.2135 1.7624

Rotational constants (GHz): 2.434, 0.335, 0.313